Bond dissociation enthalpy by substituent (computed, gas phase, 298.15 K, ±2 kJ/mol):

substituent: molecule | product | bond dissociation enthalpy (kJ/mol)
- ethynyl: C#CCC(=O)SCCC(=O)O | C#C[CH2] + O=[C]SCCC(=O)O | 293
- 4-cyanophenyl: N#Cc1ccc(CC(=O)SCCC(=O)O)cc1 | [CH2]c1ccc(C#N)cc1 + O=[C]SCCC(=O)O | 297
- methylthio: CSCC(=O)SCCC(=O)O | [CH2]SC + O=[C]SCCC(=O)O | 318
- mercapto: O=C(O)CCSC(=O)CS | O=[C]SCCC(=O)O + [CH2]S | 320
- carboxy: O=C(O)CCSC(=O)CC(=O)O | O=[C]SCCC(=O)O + [CH2]C(=O)O | 324
- methoxycarbonyl: COC(=O)CC(=O)SCCC(=O)O | [CH2]C(=O)OC + O=[C]SCCC(=O)O | 325
- dimethylphosphino: CP(C)CC(=O)SCCC(=O)O | [CH2]P(C)C + O=[C]SCCC(=O)O | 337